Computed enthalpies of isomers (isolated molecules, 298.15 K):

**C14H22N2O6S (±1 kcal/mol)**

| isomer | relative enthalpy (kcal/mol) |
| --- | --- |
| CC[C@](C)(CO)[C@](OC)(c1ccc(C)cc1[N+](=O)[O-])S(N)(=O)=O | 0.0 |
| C#CCN[C@H]1C[C@@H]([N+](=O)[O-])[C@H](C(C)=O)O[C@@]1(C(C)C)S(C)(=O)=O | 32.1 |

**C10H21NO2 (±0.2 kcal/mol)**

| isomer | relative enthalpy (kcal/mol) |
| --- | --- |
| CC(C)[C@]1(C)CN[C@H](OCO)[C@H]1C | 0.1 |
| CC(C)[C@]1(C)CN[C@@H](OCO)[C@H]1C | 0.0 |
| CC(C)[C@]1(C)CN[C@H](OCO)[C@@H]1C | 2.4 |
| CC(C)[C@]1(C)CN[C@@H](OCO)[C@@H]1C | 1.5 |

**C9H12N2 (±0.5 kcal/mol)**

| isomer | relative enthalpy (kcal/mol) |
| --- | --- |
| CCc1cnc(C2CC2)nc1 | 6.6 |
| C=Cc1cnc(C(C)C)nc1 | 0.0 |
| C=Cc1ncc(C(C)C)cn1 | 0.2 |

**C12H22N2O4S (±0.3 kcal/mol)**

| isomer | relative enthalpy (kcal/mol) |
| --- | --- |
| CC(C)(C)[C@H]1C[C@H]2C[C@]([N+](=O)[O-])(S(C)(=O)=O)[C@H]2CN1 | 0.0 |
| CC(C)(C)[C@H]1C[C@H]2C[C@@]([N+](=O)[O-])(S(C)(=O)=O)[C@H]2CN1 | 2.9 |
| CC(C)(C)[C@H]1C[C@H]2C[C@@]([N+](=O)[O-])(S(C)(=O)=O)[C@@H]2CN1 | 7.8 |
| CC(C)(C)[C@H]1C[C@H]2C[C@]([N+](=O)[O-])(S(C)(=O)=O)[C@@H]2CN1 | 8.2 |